Conformers, computed (gas phase, atoms numbered as in the SMILES, hydrogens last, machine-learned potential, ±0.4 kJ/mol)

C=C/C(=C/C(=C)C)C1CC1:

conformer: shape | energy above the lowest (kJ/mol)
1: C1-C2-C3-C4 -176°; C3-C4-C5-C6 -40°; C2-C3-C8-C9 136° | 0.00
2: C1-C2-C3-C4 -177°; C3-C4-C5-C6 145°; C2-C3-C8-C9 135° | 2.84
3: C1-C2-C3-C4 44°; C3-C4-C5-C6 -180°; C2-C3-C8-C9 81° | 10.14
4: C1-C2-C3-C4 37°; C3-C4-C5-C6 40°; C2-C3-C8-C9 -65° | 10.41

C=C/C(=C\C(=C)C)C1CC1:

1: C1-C2-C3-C4 -171°; C3-C4-C5-C6 46°; C2-C3-C8-C9 -85° | 0.00
2: C1-C2-C3-C4 175°; C3-C4-C5-C6 -50°; C2-C3-C8-C9 -146° | 2.07
3: C1-C2-C3-C4 176°; C3-C4-C5-C6 178°; C2-C3-C8-C9 152° | 2.97
4: C1-C2-C3-C4 60°; C3-C4-C5-C6 -172°; C2-C3-C8-C9 76° | 18.33

C=C/C(=C\C(=O)OC)C1CC1:

1: C1-C2-C3-C4 -175°; C3-C4-C5-O6 4°; C4-C5-O7-C8 180°; C2-C3-C9-C10 -84° | 0.00
2: C1-C2-C3-C4 -176°; C3-C4-C5-O6 -170°; C4-C5-O7-C8 180°; C2-C3-C9-C10 -83° | 8.14
3: C1-C2-C3-C4 46°; C3-C4-C5-O6 -18°; C4-C5-O7-C8 -179°; C2-C3-C9-C10 87° | 23.43
4: C1-C2-C3-C4 -47°; C3-C4-C5-O6 132°; C4-C5-O7-C8 177°; C2-C3-C9-C10 88° | 23.48

C=C/C(=C\C1CC1)C1CC1:

1: C1-C2-C3-C4 -177°; C3-C4-C5-C6 -146°; C2-C3-C8-C9 -80° | 0.00
2: C1-C2-C3-C4 -45°; C3-C4-C5-C6 -155°; C2-C3-C8-C9 153° | 10.68
3: C1-C2-C3-C4 46°; C3-C4-C5-C6 -136°; C2-C3-C8-C9 152° | 12.54

C=C/C(=C/C=O)C1CC1:

1: C1-C2-C3-C4 -175°; C3-C4-C5-O6 180°; C2-C3-C7-C8 133° | 0.00
2: C1-C2-C3-C4 38°; C3-C4-C5-O6 -2°; C2-C3-C7-C8 30° | 8.00
3: C1-C2-C3-C4 34°; C3-C4-C5-O6 179°; C2-C3-C7-C8 117° | 10.48
4: C1-C2-C3-C4 -34°; C3-C4-C5-O6 -17°; C2-C3-C7-C8 125° | 20.56

C=C/C(=C/CN)C1CC1:

1: C1-C2-C3-C4 174°; C3-C4-C5-N6 -124°; C4-C5-N6-H16 -177°; C2-C3-C7-C8 -133° | 0.00
2: C1-C2-C3-C4 175°; C3-C4-C5-N6 123°; C4-C5-N6-H16 59°; C2-C3-C7-C8 -65° | 0.36
3: C1-C2-C3-C4 176°; C3-C4-C5-N6 139°; C4-C5-N6-H16 62°; C2-C3-C7-C8 -137° | 4.75
4: C1-C2-C3-C4 39°; C3-C4-C5-N6 116°; C4-C5-N6-H16 -55°; C2-C3-C7-C8 45° | 11.42
5: C1-C2-C3-C4 39°; C3-C4-C5-N6 124°; C4-C5-N6-H16 -67°; C2-C3-C7-C8 45° | 11.69